## Geometry (calculated, isolated molecules, Å, at the energy minimum)

12
C3H3NO5
H -1.278 0.936 0.148
O 1.483 1.494 -1.185
C -0.599 0.439 -0.540
C 0.796 0.965 -0.386
O 0.368 -1.739 -0.292
C -0.614 -1.048 -0.289
N 1.351 0.793 1.054
H -1.791 -2.456 0.034
O 0.528 0.478 1.903
O -1.858 -1.501 -0.099
H -0.915 0.633 -1.563
O 2.529 1.005 1.217
SMILES: O=C(O)CC(=O)[N+](=O)[O-]